Reaction energies (computed, gas phase, 298.15 K, ±4 kJ/mol)

reaction,type,reaction enthalpy (kJ/mol)
CCC(C)Oc1c([N+](=O)[O-])cc(F)c([N+](=O)[O-])c1F + water (O) ⇌ CCC(C)Oc1ccc(F)c([N+](=O)[O-])c1F + nitric acid (O[N+](=O)[O-]),reverse of the nitration of the aromatic ring with nitric acid,88.8
propane (CCC) + CCOc1ccc(F)c([N+](=O)[O-])c1F ⇌ CCC(C)Oc1ccc(F)c([N+](=O)[O-])c1F + methane (C),reverse of the exchange of groups with methane,-26.8
CCC(CCl)Oc1ccc(F)c([N+](=O)[O-])c1F + hydrogen chloride (Cl) ⇌ CCC(C)Oc1ccc(F)c([N+](=O)[O-])c1F + chlorine (ClCl),reverse of the chlorination of a saturated carbon,112.6
CCC(C)Oc1ccc(F)c(N)c1F + 2 water (O) ⇌ CCC(C)Oc1ccc(F)c([N+](=O)[O-])c1F + 3 hydrogen ([H][H]),reverse of the reduction of the nitro group with hydrogen,506.1